## Geometry, calculated (gas phase, Å, at the energy minimum)

### C=C[C@H](N)S/C=C/COC, C7H13NOS

Rotational constants (GHz): 1.656, 0.568, 0.477

23
C=C[C@H](N)S/C=C/COC C7H13NOS
H 3.368 -0.497 -0.446
H 0.537 -3.209 1.005
C -0.420 0.539 -1.770
H -0.503 -0.524 0.042
N 2.795 -0.743 0.350
H 0.505 -2.129 3.179
C 1.151 -1.762 2.395
C 1.173 -2.355 1.203
H 2.179 0.043 0.522
H -2.266 1.558 -2.077
O -1.799 1.481 -0.072
H -0.933 2.596 -1.571
C -1.394 1.612 -1.410
H 0.005 0.597 -2.765
H 2.695 -2.723 -0.233
H 1.790 -0.920 2.616
C 2.017 -1.914 0.047
H -3.005 2.306 1.320
S 0.956 -1.775 -1.467
H -3.658 2.357 -0.333
C -2.753 2.457 0.275
H -2.352 3.467 0.144
C -0.086 -0.464 -0.956

### C=C[C@H](N)S/C=C\COC, C7H13NOS

Rotational constants (GHz): 2.180, 0.526, 0.506

23
C=C[C@H](N)S/C=C\COC C7H13NOS
H 0.178 -3.427 -1.048
H 0.048 3.365 -0.382
C 1.212 -1.501 -1.130
H 2.354 0.136 -0.828
C -0.430 3.286 0.600
C -2.053 1.821 -0.239
C 1.443 -3.283 0.619
C 0.905 -2.831 -0.513
H -1.512 1.819 -1.192
H 0.076 2.505 1.173
O -1.810 3.024 0.467
H 1.772 -0.513 0.544
H 1.165 -4.251 1.010
S -0.379 -0.618 -1.502
H -0.334 4.233 1.123
H -2.047 0.602 1.590
H -3.122 1.817 -0.455
H 2.186 -2.714 1.159
H -0.769 -1.265 0.797
H 1.613 -1.655 -2.133
N 2.160 -0.740 -0.364
C -1.684 0.617 0.569
C -0.970 -0.429 0.136

### O=[N+]([O-])COC(F)(F)F, C2H2F3NO3

Rotational constants (GHz): 3.617, 1.048, 0.980

11
O=[N+]([O-])COC(F)(F)F C2H2F3NO3
O -0.947 -0.101 0.303
C -0.584 -1.408 0.308
F 0.726 -1.566 0.476
O 1.691 2.030 -0.470
F -0.902 -2.001 -0.844
C -0.191 0.723 -0.518
H -0.815 1.546 -0.846
O 1.034 1.205 1.434
H 0.262 0.211 -1.362
N 0.953 1.365 0.237
F -1.228 -2.003 1.283

### C[S@](=O)[C@@H](CC(N)=O)C(=O)O, C5H9NO4S

Rotational constants (GHz): 1.331, 0.885, 0.653

20
C[S@](=O)[C@@H](CC(N)=O)C(=O)O C5H9NO4S
C 1.368 0.955 0.210
O 0.960 0.414 -2.757
O 1.520 0.960 1.407
H 0.364 -2.244 -2.098
S -0.200 -0.006 -1.898
N -0.696 -0.671 2.252
H 0.112 -0.114 2.476
C -1.175 1.014 0.566
H -2.090 1.301 0.053
H -0.041 2.047 -0.922
O 2.389 0.887 -0.627
C 0.257 -1.603 -1.226
C -0.016 1.071 -0.427
H 2.056 0.800 -1.560
O -2.274 -1.103 0.686
H -0.546 -1.965 -0.589
H -0.795 -1.594 2.633
C -1.438 -0.356 1.170
H -0.965 1.740 1.349
H 1.207 -1.533 -0.700

### O=C(O)C/C=C(/O)CF, C5H7FO3

Rotational constants (GHz): 3.274, 0.855, 0.762

16
O=C(O)C/C=C(/O)CF C5H7FO3
C 0.077 -0.468 1.300
O 0.175 1.730 -0.985
H -1.655 -0.885 -1.563
H 1.702 0.912 1.118
H 0.669 -0.715 3.082
H 0.081 -1.044 -1.423
F 2.332 -0.877 1.792
H -1.913 -0.779 0.831
H 1.732 -0.399 -0.079
O -0.167 -0.542 2.639
O -1.248 1.227 -2.638
C -0.924 -0.609 0.431
C -0.782 -0.482 -1.057
C 1.492 -0.142 0.948
C -0.559 0.940 -1.518
H -1.012 2.133 -2.877

### O=C(O)C/C=C(\O)CF, C5H7FO3

Rotational constants (GHz): 3.378, 0.853, 0.744

16
O=C(O)C/C=C(\O)CF C5H7FO3
H -1.852 0.607 -0.661
O -0.020 0.015 -3.103
H -0.785 1.707 -1.541
H 1.759 -0.830 2.352
O -0.615 -1.537 -1.614
C 0.104 0.817 0.197
C 0.156 -0.138 1.129
H -0.762 -1.534 0.205
C -0.488 -0.369 -1.911
H 0.178 -0.792 -3.597
F 1.610 1.169 2.478
C -0.824 0.772 -0.992
O -0.541 -1.300 1.123
C 0.991 -0.058 2.367
H 0.734 1.682 0.328
H 0.356 -0.210 3.240